Computed conformers (isolated molecules, atoms numbered as in the SMILES, hydrogens last, ±0.1 kcal/mol):

**CN[C@@H]1CC[C@@H](OCc2nnns2)[C@@H]1B(O)OP(C)C**

conformer	shape	ΔE (kcal/mol)
1	C1-N2-C3-C4 -64°; C5-C6-O7-C8 -63°; C6-O7-C8-C9 95°; O7-C8-C9-N10 22°; C6-C14-B15-O16 -133°; hydrogen bond O16-H···N2 1.81 Å	0.00
2	C1-N2-C3-C4 -72°; C5-C6-O7-C8 -144°; C6-O7-C8-C9 -67°; O7-C8-C9-N10 111°; C6-C14-B15-O16 140°	1.08
3	C1-N2-C3-C4 29°; C5-C6-O7-C8 -96°; C6-O7-C8-C9 -85°; O7-C8-C9-N10 152°; C6-C14-B15-O16 -174°; hydrogen bond O16-H···N2 2.00 Å	1.13
4	C1-N2-C3-C4 -70°; C5-C6-O7-C8 -165°; C6-O7-C8-C9 78°; O7-C8-C9-N10 -155°; C6-C14-B15-O16 -34°	4.34

**CN[C@@H]1CC[C@H](OCc2nnns2)[C@@H]1B(O)OP(C)C**

conformer	shape	ΔE (kcal/mol)
1	C1-N2-C3-C4 -68°; C5-C6-O7-C8 174°; C6-O7-C8-C9 178°; O7-C8-C9-N10 177°; C6-C14-B15-O16 132°	0.00
2	C1-N2-C3-C4 -180°; C5-C6-O7-C8 67°; C6-O7-C8-C9 178°; O7-C8-C9-N10 172°; C6-C14-B15-O16 116°	1.27
3	C1-N2-C3-C4 -69°; C5-C6-O7-C8 172°; C6-O7-C8-C9 91°; O7-C8-C9-N10 52°; C6-C14-B15-O16 140°	1.54
4	C1-N2-C3-C4 -65°; C5-C6-O7-C8 70°; C6-O7-C8-C9 78°; O7-C8-C9-N10 -156°; C6-C14-B15-O16 -34°	2.14
5	C1-N2-C3-C4 -179°; C5-C6-O7-C8 106°; C6-O7-C8-C9 -71°; O7-C8-C9-N10 104°; C6-C14-B15-O16 89°; hydrogen bond N2-H···O17 2.24 Å	2.80

**CN[C@@H]1CC[C@H](P(C)C)[C@@H]1C#Cc1nnno1**

conformer	shape	ΔE (kcal/mol)
1	C1-N2-C3-C4 179°; C5-C6-P7-C8 172°	0.00
2	C1-N2-C3-C4 -65°; C5-C6-P7-C8 71°	0.87
3	C1-N2-C3-C4 180°; C5-C6-P7-C8 66°	0.93
4	C1-N2-C3-C4 -171°; C5-C6-P7-C8 -31°	2.08
5	C1-N2-C3-C4 -151°; C5-C6-P7-C8 60°	2.39

**CN[C@@H]1CC[C@H](P(C)C)[C@H]1C#Cc1nnno1**

conformer	shape	ΔE (kcal/mol)
1	C1-N2-C3-C4 -69°; C5-C6-P7-C8 68°	0.00
2	C1-N2-C3-C4 -172°; C5-C6-P7-C8 68°	0.37
3	C1-N2-C3-C4 -168°; C5-C6-P7-C8 -74°	0.91
4	C1-N2-C3-C4 -62°; C5-C6-P7-C8 68°	1.10
5	C1-N2-C3-C4 -70°; C5-C6-P7-C8 -44°	1.24

**CN[C@@H]1CC[C@H](S(=O)(=O)c2ccccn2)C[C@H]1[N+](=O)[O-]**

conformer	shape	ΔE (kcal/mol)
1	C1-N2-C3-C4 -62°; C5-C6-S7-O8 178°; C6-S7-C10-C11 -134°; C16-C17-N18-O19 -166°; N2 on C3 axial; S7 on C6 equatorial; N18 on C17 axial	0.00
2	C1-N2-C3-C4 -169°; C5-C6-S7-O8 64°; C6-S7-C10-C11 135°; C16-C17-N18-O19 11°; N2 on C3 axial; S7 on C6 equatorial; N18 on C17 axial	0.12
3	C1-N2-C3-C4 -61°; C5-C6-S7-O8 -85°; C6-S7-C10-C11 -121°; C16-C17-N18-O19 -162°; N2 on C3 axial; S7 on C6 equatorial; N18 on C17 axial	0.55
4	C1-N2-C3-C4 -64°; C5-C6-S7-O8 61°; C6-S7-C10-C11 118°; C16-C17-N18-O19 -166°; N2 on C3 axial; S7 on C6 equatorial; N18 on C17 axial	0.66
5	C1-N2-C3-C4 -174°; C5-C6-S7-O8 -179°; C6-S7-C10-C11 110°; C16-C17-N18-O19 -170°; N2 on C3 axial; S7 on C6 equatorial; N18 on C17 axial	0.78

**CN[C@@H]1CC[C@@H](S(=O)(=O)c2ccco2)[C@@H](OC)S1**

conformer	shape	ΔE (kcal/mol)
1	C1-N2-C3-C4 -173°; C5-C6-S7-O8 51°; C6-S7-C10-C11 99°; C6-C15-O16-C17 -166°; N2 on C3 equatorial; S7 on C6 equatorial; O16 on C15 axial	0.00
2	C1-N2-C3-C4 -75°; C5-C6-S7-O8 -56°; C6-S7-C10-C11 114°; C6-C15-O16-C17 -163°; N2 on C3 equatorial; S7 on C6 equatorial; O16 on C15 axial	0.94
3	C1-N2-C3-C4 63°; C5-C6-S7-O8 -81°; C6-S7-C10-C11 97°; C6-C15-O16-C17 -166°; N2 on C3 equatorial; S7 on C6 equatorial; O16 on C15 axial	1.18
4	C1-N2-C3-C4 -71°; C5-C6-S7-O8 52°; C6-S7-C10-C11 98°; C6-C15-O16-C17 -166°; N2 on C3 equatorial; S7 on C6 equatorial; O16 on C15 axial	2.97